## Torsional energies (calculated, gas phase, the rest relaxed at each angle, atoms numbered as in the SMILES, hydrogens last, machine-learned potential, ±0.004 eV)

### C=C[C@@H]1C(=O)N[C@@H]1c1ccc(C)cc1

| N6-C7-C8-C9 angle (degrees) | torsional energy (eV) |
| --- | --- |
| 0 | 0.010 |
| 60 | 0.198 |
| 120 | 0.088 |
| 180 | 0.010 |
| 240 | 0.208 |
| 300 | 0.101 |

### C#CCC(C)=S

| C2-C3-C4-C5 angle (degrees) | torsional energy (eV) |
| --- | --- |
| 0 | 0.037 |
| 60 | 0.002 |
| 120 | 0.105 |
| 180 | 0.051 |
| 240 | 0.105 |
| 300 | 0.002 |

### C=CCCCl

| C2-C3-C4-Cl5 angle (degrees) | torsional energy (eV) |
| --- | --- |
| 0 | 0.243 |
| 60 | 0.007 |
| 120 | 0.153 |
| 180 | 0.000 |
| 240 | 0.153 |
| 300 | 0.007 |

### O=C(O)c1cnco1

| O1-C2-C4-C5 angle (degrees) | torsional energy (eV) |
| --- | --- |
| 0 | 0.006 |
| 60 | 0.206 |
| 120 | 0.180 |
| 180 | 0.000 |
| 240 | 0.180 |
| 300 | 0.206 |